Tautomeric equilibria, calculated (isolated molecules, 298.15 K, machine-learned potential, ±3 kJ/mol)

tautomer A: tautomer B, ΔH (A to B) (kJ/mol), ΔG (A to B) (kJ/mol)
- CP(C)CC(CCl)N=O: CP(C)CC(CCl)=NO, -79.4, -76.4
- CC(=O)c1cc(-c2ccccc2)nc(N(C)C)n1: C=C(O)c1cc(-c2ccccc2)nc(N(C)C)n1, 31.1, 34.2
- CC(C)c1ccc2cccc(C(=O)O)c2c1: CC(C)=c1ccc2cccc(=C(O)O)c2c1, 214.0, 209.1
- CC(C)c1ccc2cccc(C(=O)O)c2c1: CC(C)=c1ccc2c(c1)C(C(=O)O)C=CC=2, 166.5, 160.0